Effects of one substituent (computed, gas phase, 298.15 K, from a machine-learned potential, ±0.5 kcal/mol):

Bond dissociation enthalpy

substituent: molecule; product; bond dissociation enthalpy (kcal/mol)
- H: CC(O)CP(=O)(O)O; CC([O])CP(=O)(O)O + [H]; 107.4
- tert-butyl: CC(C)(C)CC(O)CP(=O)(O)O; CC(C)(C)CC([O])CP(=O)(O)O + [H]; 107.4
- methyl: CCC(O)CP(=O)(O)O; CCC([O])CP(=O)(O)O + [H]; 108.0
- dimethylamino: CN(C)CC(O)CP(=O)(O)O; CN(C)CC([O])CP(=O)(O)O + [H]; 109.1
- methylthio: CSCC(O)CP(=O)(O)O; CSCC([O])CP(=O)(O)O + [H]; 110.9

substituent: molecule; product; bond dissociation enthalpy (kcal/mol)
- 2-furyl: c1coc(C2CC2)c1; [CH]1CC1c1ccco1 + [H]; 108.1
- dimethylphosphino: CP(C)C1CC1; CP(C)C1[CH]C1 + [H]; 108.5
- fluoro: FC1CC1; FC1[CH]C1 + [H]; 108.6
- methoxymethyl: COCC1CC1; COCC1[CH]C1 + [H]; 108.8
- amino: NC1CC1; NC1[CH]C1 + [H]; 109.3

Exchange of bromine for chlorine with Cl

substituent: molecule; product; reaction enthalpy (kcal/mol)
- phenoxy: COCCC(Br)Oc1ccccc1; COCCC(Cl)Oc1ccccc1 + Br; 1.5
- 4-nitrophenyl: COCCC(Br)c1ccc([N+](=O)[O-])cc1; COCCC(Cl)c1ccc([N+](=O)[O-])cc1 + Br; 2.1
- H: COCCCBr; COCCCCl + Br; 2.2
- mercapto: COCCC(S)Br; COCCC(S)Cl + Br; 2.3
- dimethylamino: COCCC(Br)N(C)C; COCCC(Cl)N(C)C + Br; 3.3